## Computed electron affinities of radicals (gas phase, 298.15 K, machine-learned potential, ±0.4 kcal/mol)

radical: anion | electron affinity (kcal/mol)
- CC[O]: CC[O-] | 39.5
- [CH2]C(=O)OCC: [CH2-]C(=O)OCC | 39.2
- C[CH]S(C)(=O)=O: C[CH-]S(C)(=O)=O | 43.5
- [CH2]S(=O)(=O)CC: [CH2-]S(=O)(=O)CC | 51.2
- C[CH]S(C)=O: C[CH-]S(C)=O | 32.4
- [CH2]S(=O)CC: [CH2-]S(=O)CC | 39.6